Computed conformers of CS(=O)(=O)/C(=C\CCl)C1CC1 (isolated molecules, atoms numbered as in the SMILES, hydrogens last, machine-learned potential, ±0.004 eV)

| conformer | shape | relative energy (eV) |
| --- | --- | --- |
| 1 | C1-S2-C5-C6 -84°; C5-C6-C7-Cl8 107°; S2-C5-C9-C10 -160° | 0.000 |
| 2 | C1-S2-C5-C6 -72°; C5-C6-C7-Cl8 109°; S2-C5-C9-C10 86° | 0.039 |
| 3 | C1-S2-C5-C6 144°; C5-C6-C7-Cl8 145°; S2-C5-C9-C10 -69° | 0.074 |
| 4 | C1-S2-C5-C6 -144°; C5-C6-C7-Cl8 -136°; S2-C5-C9-C10 69° | 0.074 |
| 5 | C1-S2-C5-C6 -77°; C5-C6-C7-Cl8 -129°; S2-C5-C9-C10 86° | 0.104 |